## Conformers of ONC[C@]1(C[C@@H](c2ncon2)[C@@H](O)F)CNCCOC1, computed (gas phase, atoms numbered as in the SMILES, hydrogens last, ±0.1 kcal/mol)

conformer: shape, ΔE (kcal/mol)
- 1: H21-O1-N2-C3 -99°; O1-N2-C3-C4 83°; N2-C3-C4-C5 -175°; C3-C4-C5-C6 -38°; C4-C5-C6-C7 174°; hydrogen bond O1-H···O19 1.93 Å; hydrogen bond O13-H···N11 1.93 Å, 0.00
- 2: H21-O1-N2-C3 -129°; O1-N2-C3-C4 -60°; N2-C3-C4-C5 75°; C3-C4-C5-C6 59°; C4-C5-C6-C7 100°; hydrogen bond O13-H···N8 1.99 Å, 1.22
- 3: H21-O1-N2-C3 -125°; O1-N2-C3-C4 94°; N2-C3-C4-C5 66°; C3-C4-C5-C6 175°; C4-C5-C6-C7 102°; hydrogen bond O13-H···N8 1.97 Å, 1.56
- 4: H21-O1-N2-C3 -119°; O1-N2-C3-C4 179°; N2-C3-C4-C5 55°; C3-C4-C5-C6 158°; C4-C5-C6-C7 68°, 3.54
- 5: H21-O1-N2-C3 -127°; O1-N2-C3-C4 -57°; N2-C3-C4-C5 73°; C3-C4-C5-C6 44°; C4-C5-C6-C7 63°, 3.72